# Calculated tautomeric equilibria (isolated molecules, 298.15 K, from a machine-learned potential, ±2 kJ/mol)

tautomer A	tautomer B	ΔH (A to B) (kJ/mol)	ΔG (A to B) (kJ/mol)
CP(C)(=O)C=C(O)O	CP(C)(=O)CC(=O)O	-46	-48
CC1C=C(O)N(C)C1	CC1CC(=O)N(C)C1	-118	-120
C=C(O)Oc1ccc(N)cn1	CC(=O)Oc1ccc(N)cn1	-90	-95
CC(O)=NN1CCC(Cl)CC1=O	CC(=O)NN1CCC(Cl)CC1=O	-23	-29
CC(=O)NN1CCC(Cl)C=C1O	CC(=O)NN1CCC(Cl)CC1=O	-92	-95
CC(O)=NN1CCC(Cl)C=C1O	CC(=O)NN1CCC(Cl)CC1=O	-106	-110
C=C(O)NN1CCC(Cl)C=C1O	CC(=O)NN1CCC(Cl)CC1=O	-171	-176